# Computed conformers (gas phase, atoms numbered as in the SMILES, hydrogens last, ±0.1 kcal/mol)

## C[C@H]1N[C@@H](NN)[C@H](OC(=O)c2nnncc2C(F)F)CCS1

conformer,shape,relative energy (kcal/mol)
1,N3-C4-N5-N6 55°; C4-N5-N6-H30 -91°; C4-C7-O8-C9 -52°; C7-O8-C9-O10 -12°; O8-C9-C11-N12 -20°,0.00
2,N3-C4-N5-N6 -68°; C4-N5-N6-H30 74°; C4-C7-O8-C9 -61°; C7-O8-C9-O10 6°; O8-C9-C11-N12 42°,1.46
3,N3-C4-N5-N6 -172°; C4-N5-N6-H30 -95°; C4-C7-O8-C9 110°; C7-O8-C9-O10 0°; O8-C9-C11-N12 -136°; hydrogen bond N6-H···O10 2.28 Å,2.25
4,N3-C4-N5-N6 -74°; C4-N5-N6-H30 -86°; C4-C7-O8-C9 155°; C7-O8-C9-O10 0°; O8-C9-C11-N12 138°,2.75
5,N3-C4-N5-N6 -66°; C4-N5-N6-H30 -41°; C4-C7-O8-C9 102°; C7-O8-C9-O10 10°; O8-C9-C11-N12 48°,2.83

## C[C@H]1N[C@@H](NN)[C@@H](OC(=O)c2nnncc2C(F)F)CCS1

conformer,shape,relative energy (kcal/mol)
1,N3-C4-N5-N6 -66°; C4-N5-N6-H30 73°; C4-C7-O8-C9 -96°; C7-O8-C9-O10 -6°; O8-C9-C11-N12 130°,0.00
2,N3-C4-N5-N6 -177°; C4-N5-N6-H30 -94°; C4-C7-O8-C9 -99°; C7-O8-C9-O10 2°; O8-C9-C11-N12 43°; hydrogen bond N6-H···O10 2.21 Å,0.80
3,N3-C4-N5-N6 -175°; C4-N5-N6-H30 147°; C4-C7-O8-C9 -151°; C7-O8-C9-O10 1°; O8-C9-C11-N12 -141°,2.54
4,N3-C4-N5-N6 -72°; C4-N5-N6-H30 156°; C4-C7-O8-C9 -95°; C7-O8-C9-O10 -6°; O8-C9-C11-N12 -150°,3.44
5,N3-C4-N5-N6 -153°; C4-N5-N6-H30 150°; C4-C7-O8-C9 -76°; C7-O8-C9-O10 -9°; O8-C9-C11-N12 -22°,3.60

## CC(=O)[C@H](CC=O)C(=O)O

conformer,shape,relative energy (kcal/mol)
1,C1-C2-C4-C5 -138°; C2-C4-C5-C6 65°; C4-C5-C6-O7 0°; C2-C4-C8-O9 125°; C4-C8-O10-H18 179°,0.00
2,C1-C2-C4-C5 -159°; C2-C4-C5-C6 67°; C4-C5-C6-O7 8°; C2-C4-C8-O9 0°; C4-C8-O10-H18 180°,1.01
3,C1-C2-C4-C5 171°; C2-C4-C5-C6 172°; C4-C5-C6-O7 -1°; C2-C4-C8-O9 90°; C4-C8-O10-H18 180°,1.01
4,C1-C2-C4-C5 -30°; C2-C4-C5-C6 -64°; C4-C5-C6-O7 15°; C2-C4-C8-O9 156°; C4-C8-O10-H18 12°; hydrogen bond O10-H···O3 1.69 Å,1.31
5,C1-C2-C4-C5 176°; C2-C4-C5-C6 -49°; C4-C5-C6-O7 -47°; C2-C4-C8-O9 -95°; C4-C8-O10-H18 -1°; hydrogen bond O10-H···O7 1.69 Å,1.49